Conformers, computed (gas phase, atoms numbered as in the SMILES, hydrogens last, ±0.004 eV)

Nc1ccc(N(C(=O)O)C2CCC2)cc1:

conformer	shape	energy above the lowest (eV)
1	H16-N1-C2-C3 27°; C4-C5-N6-C7 -88°; C5-N6-C7-O8 179°; N6-C7-O9-H20 180°; C5-N6-C10-C11 -54°	0.000
2	H16-N1-C2-C3 27°; C4-C5-N6-C7 -71°; C5-N6-C7-O8 -170°; N6-C7-O9-H20 180°; C5-N6-C10-C11 -28°	0.055
3	H16-N1-C2-C3 156°; C4-C5-N6-C7 -112°; C5-N6-C7-O8 177°; N6-C7-O9-H20 179°; C5-N6-C10-C11 -119°	0.064
4	H16-N1-C2-C3 157°; C4-C5-N6-C7 -61°; C5-N6-C7-O8 9°; N6-C7-O9-H20 -179°; C5-N6-C10-C11 -132°	0.085

Nc1ccc(N(C(=O)O)c2ccccc2)cc1:

conformer	shape	energy above the lowest (eV)
1	H18-N1-C2-C3 26°; C4-C5-N6-C7 -67°; C5-N6-C7-O8 175°; N6-C7-O9-H22 -180°; C5-N6-C10-C11 -33°	0.000
2	H18-N1-C2-C3 157°; C4-C5-N6-C7 -65°; C5-N6-C7-O8 178°; N6-C7-O9-H22 -180°; C5-N6-C10-C11 139°	0.001
3	H18-N1-C2-C3 -28°; C4-C5-N6-C7 48°; C5-N6-C7-O8 3°; N6-C7-O9-H22 179°; C5-N6-C10-C11 55°	0.016

Nc1ccc(N(CO)C(=O)O)cc1:

conformer	shape	energy above the lowest (eV)
1	H14-N1-C2-C3 -157°; C4-C5-N6-C7 48°; C5-N6-C7-O8 -96°; N6-C7-O8-H20 -70°; C5-N6-C9-O10 167°	0.000
2	H14-N1-C2-C3 -156°; C4-C5-N6-C7 -39°; C5-N6-C7-O8 92°; N6-C7-O8-H20 73°; C5-N6-C9-O10 10°	0.062
3	H14-N1-C2-C3 27°; C4-C5-N6-C7 -139°; C5-N6-C7-O8 -92°; N6-C7-O8-H20 -72°; C5-N6-C9-O10 -10°	0.067

Nc1ccc(N(N)C(=O)O)cc1:

conformer	shape	energy above the lowest (eV)
1	H13-N1-C2-C3 -27°; C4-C5-N6-N7 -39°; C5-N6-N7-H17 -109°; C5-N6-C8-O9 -171°; N6-C8-O10-H19 -178°	0.000
2	H13-N1-C2-C3 27°; C4-C5-N6-N7 178°; C5-N6-N7-H17 -59°; C5-N6-C8-O9 0°; N6-C8-O10-H19 0°	0.033
3	H13-N1-C2-C3 -27°; C4-C5-N6-N7 176°; C5-N6-N7-H17 -122°; C5-N6-C8-O9 0°; N6-C8-O10-H19 180°	0.045
4	H13-N1-C2-C3 -157°; C4-C5-N6-N7 -134°; C5-N6-N7-H17 -136°; C5-N6-C8-O9 168°; N6-C8-O10-H19 4°	0.119
5	H13-N1-C2-C3 156°; C4-C5-N6-N7 2°; C5-N6-N7-H17 59°; C5-N6-C8-O9 1°; N6-C8-O10-H19 180°	0.162